## Conformers, calculated (gas phase, atoms numbered as in the SMILES, hydrogens last, from a machine-learned potential, ±0.1 kcal/mol)

### C#C[C@H]1CC[C@@H]2CN(C#N)[C@H]2C1

| conformer | shape | energy above the lowest (kcal/mol) |
| --- | --- | --- |
| 1 | C2 on C3 equatorial; C7 on C6 equatorial; N8 on C11 equatorial | 0.00 |
| 2 | C2 on C3 equatorial; C7 on C6 equatorial; N8 on C11 equatorial | 2.83 |
| 3 | differs in other angles | 4.00 |

### C=C[C@H](Nc1cncc(N(O)C=O)c1)c1ncno1

| conformer | shape | energy above the lowest (kcal/mol) |
| --- | --- | --- |
| 1 | C1-C2-C3-N4 -122°; C2-C3-N4-C5 -175°; C3-N4-C5-C6 160°; C8-C9-N10-O11 18°; C9-N10-O11-H27 -168°; hydrogen bond O11-H···O13 1.93 Å | 0.00 |
| 2 | C1-C2-C3-N4 -124°; C2-C3-N4-C5 -178°; C3-N4-C5-C6 -21°; C8-C9-N10-O11 160°; C9-N10-O11-H27 171°; hydrogen bond O11-H···O13 1.92 Å | 0.35 |
| 3 | C1-C2-C3-N4 -123°; C2-C3-N4-C5 163°; C3-N4-C5-C6 14°; C8-C9-N10-O11 -161°; C9-N10-O11-H27 -170°; hydrogen bond O11-H···O13 1.92 Å | 0.81 |
| 4 | C1-C2-C3-N4 3°; C2-C3-N4-C5 86°; C3-N4-C5-C6 162°; C8-C9-N10-O11 -21°; C9-N10-O11-H27 169°; hydrogen bond O11-H···O13 1.93 Å | 1.12 |
| 5 | C1-C2-C3-N4 -12°; C2-C3-N4-C5 -80°; C3-N4-C5-C6 22°; C8-C9-N10-O11 159°; C9-N10-O11-H27 169°; hydrogen bond O11-H···O13 1.92 Å | 1.56 |

### COCC(=O)[C@H](O)c1ccc(OC)cc1

| conformer | shape | energy above the lowest (kcal/mol) |
| --- | --- | --- |
| 1 | C1-O2-C3-C4 -169°; O2-C3-C4-O5 -149°; C3-C4-C6-O7 -177°; C4-C6-O7-H22 -3°; C4-C6-C8-C9 -102°; hydrogen bond O7-H···O5 1.99 Å | 0.00 |
| 2 | C1-O2-C3-C4 -170°; O2-C3-C4-O5 -150°; C3-C4-C6-O7 -177°; C4-C6-O7-H22 -3°; C4-C6-C8-C9 71°; hydrogen bond O7-H···O5 1.99 Å | 0.11 |
| 3 | C1-O2-C3-C4 73°; O2-C3-C4-O5 -144°; C3-C4-C6-O7 -174°; C4-C6-O7-H22 -6°; C4-C6-C8-C9 80°; hydrogen bond O7-H···O5 1.99 Å | 0.41 |
| 4 | C1-O2-C3-C4 78°; O2-C3-C4-O5 -9°; C3-C4-C6-O7 178°; C4-C6-O7-H22 6°; C4-C6-C8-C9 -101°; hydrogen bond O7-H···O5 1.97 Å | 1.27 |
| 5 | C1-O2-C3-C4 -73°; O2-C3-C4-O5 -8°; C3-C4-C6-O7 176°; C4-C6-O7-H22 6°; C4-C6-C8-C9 67°; hydrogen bond O7-H···O5 1.98 Å | 1.40 |

### O/C(=C/CF)CCc1ccccc1

| conformer | shape | energy above the lowest (kcal/mol) |
| --- | --- | --- |
| 1 | H14-O1-C2-C3 0°; C2-C3-C4-F5 113°; O1-C2-C6-C7 -78°; C2-C6-C7-C8 -69°; C6-C7-C8-C9 93° | 0.00 |
| 2 | H14-O1-C2-C3 -1°; C2-C3-C4-F5 -95°; O1-C2-C6-C7 -73°; C2-C6-C7-C8 179°; C6-C7-C8-C9 -84° | 1.10 |
| 3 | H14-O1-C2-C3 -2°; C2-C3-C4-F5 -111°; O1-C2-C6-C7 -71°; C2-C6-C7-C8 -65°; C6-C7-C8-C9 -79° | 1.16 |
| 4 | H14-O1-C2-C3 -3°; C2-C3-C4-F5 -110°; O1-C2-C6-C7 -68°; C2-C6-C7-C8 -63°; C6-C7-C8-C9 -78° | 1.19 |